## Calculated conformers (isolated molecules, atoms numbered as in the SMILES, hydrogens last, ±0.4 kJ/mol)

### Nc1ccc(-c2ccc(C(=O)O)cc2)cc1

conformer: shape | energy above the lowest (kJ/mol)
- 1: H17-N1-C2-C3 -156°; C4-C5-C6-C7 -36°; C8-C9-C10-O11 179°; C9-C10-O12-H23 -180° | 0.0
- 2: H17-N1-C2-C3 -156°; C4-C5-C6-C7 91°; C8-C9-C10-O11 -180°; C9-C10-O12-H23 -180° | 11.3
- 3: H17-N1-C2-C3 158°; C4-C5-C6-C7 -37°; C8-C9-C10-O11 161°; C9-C10-O12-H23 -6° | 24.9

### CN[C@H]1CCC[C@@H]1CCO[Si](C)(C)C

- 1: C1-N2-C3-C4 76°; C6-C7-C8-C9 -174°; C7-C8-C9-O10 -56°; C8-C9-O10-Si11 -175°; C9-O10-Si11-C12 -178° | 0.0
- 2: C1-N2-C3-C4 174°; C6-C7-C8-C9 62°; C7-C8-C9-O10 62°; C8-C9-O10-Si11 -161°; C9-O10-Si11-C12 -179° | 3.0
- 3: C1-N2-C3-C4 66°; C6-C7-C8-C9 170°; C7-C8-C9-O10 72°; C8-C9-O10-Si11 83°; C9-O10-Si11-C12 146°; hydrogen bond N2-H···O10 2.06 Å | 5.4
- 4: C1-N2-C3-C4 78°; C6-C7-C8-C9 74°; C7-C8-C9-O10 62°; C8-C9-O10-Si11 -172°; C9-O10-Si11-C12 -60° | 7.1
- 5: C1-N2-C3-C4 65°; C6-C7-C8-C9 74°; C7-C8-C9-O10 -64°; C8-C9-O10-Si11 -174°; C9-O10-Si11-C12 63° | 7.7